## Enthalpies of isomers of C11H13ClN2O3S (computed, gas phase, 298.15 K, ±0.03 eV)

isomer,relative enthalpy (eV)
Nc1ccoc1C(=O)O[C@H]1C[C@@H]2[C@H]1SC[C@]2(N)Cl,0.604
CC(=O)[C@]1(NC(=O)Nc2ccco2)CSC[C@H]1Cl,0.000